Distorted molecules, calculated forces (eV/Å, ±0.009) and positions (Å). Atoms in the order of the SMILES, hydrogens last

# CC(=O)NCC(=O)/C=C(/C)O

Energy above the relaxed shape: 1.82 eV

22
forces, positions
C 1.01 -3.61 2.62 -2.79 3.35 -0.59
C -1.65 1.02 4.49 -1.67 2.41 -1.15
O 2.03 0.00 -4.23 -1.23 2.71 -2.19
N -5.06 2.51 2.68 -1.15 1.43 -0.33
C 4.81 -1.30 -0.08 -0.20 0.61 -0.79
C -5.72 2.86 2.79 0.26 -0.40 0.29
O 1.14 0.88 -2.24 -0.38 -0.45 1.43
C 6.38 -4.53 -2.15 1.15 -1.32 0.00
C -1.47 2.04 -2.17 1.67 -2.27 0.93
C -0.91 -0.86 2.72 2.76 -3.24 0.65
O 3.45 -3.92 1.27 1.12 -2.28 2.10
H 0.18 1.10 -1.18 -3.00 2.97 0.48
H -1.07 0.35 -0.85 -3.65 3.09 -1.13
H 0.03 0.81 -0.10 -2.45 4.35 -0.64
H 1.22 -0.08 -2.39 -1.58 1.30 0.65
H -0.51 -0.95 0.26 0.69 1.26 -1.08
H -0.51 -0.34 -0.31 -0.40 0.07 -1.70
H -0.97 0.08 1.01 1.73 -1.30 -0.97
H 0.52 0.31 -0.54 3.17 -3.17 -0.32
H 0.77 1.10 -0.06 2.29 -4.27 0.77
H -0.55 -0.49 -1.53 3.48 -3.08 1.53
H -3.12 3.04 -0.03 0.45 -1.67 2.13

# OCCc1ccc(O)cc1

Energy above the relaxed shape: 5.97 eV

20
forces, positions
O -3.90 3.97 4.61 -0.51 -2.93 -0.15
C -2.29 -1.99 -12.59 0.74 -2.54 -0.34
C 5.49 -0.06 6.47 0.74 -1.21 -1.36
C 0.74 2.31 2.18 0.25 -0.05 -0.61
C 9.87 4.18 8.63 -1.12 0.36 -0.62
C -1.66 2.11 0.75 -1.47 1.43 0.14
C -1.01 -2.75 -1.13 -0.59 2.14 1.03
O 9.56 -0.59 2.20 -1.04 3.19 1.68
C -6.85 -4.83 -8.07 0.71 1.63 1.28
C -0.69 -3.06 1.28 1.17 0.72 0.27
H 0.84 -3.87 -2.02 -0.91 -2.02 0.39
H 4.98 0.86 6.23 1.45 -2.42 0.27
H -0.14 2.43 2.11 1.10 -3.46 -1.14
H -3.41 -1.52 -5.37 0.28 -1.40 -2.18
H -1.00 -0.28 0.12 1.82 -1.02 -1.60
H -7.92 -4.92 -9.31 -1.61 0.04 -1.28
H 1.70 -0.22 0.74 -2.54 1.81 -0.07
H -9.24 1.58 -1.36 -1.86 3.37 1.59
H 6.38 5.38 5.34 1.29 2.18 1.72
H -1.45 1.27 -0.78 2.19 0.20 0.47

# CC(=O)CC(=C=O)Cc1ccc(N)cc1

Energy above the relaxed shape: 7.98 eV

28
forces, positions
C -2.24 -2.03 -5.86 2.69 1.29 1.54
C 5.53 -1.05 2.59 2.28 0.86 -0.07
O -2.15 1.01 -0.39 3.06 0.01 -0.51
C 1.70 -0.94 -2.43 1.24 1.67 -0.72
C 0.99 -0.87 6.68 0.89 0.97 -2.10
C 0.22 -4.14 5.09 0.89 1.72 -3.10
O -0.85 5.63 -9.15 0.75 2.22 -4.06
C -21.04 16.56 -2.26 0.57 -0.51 -2.00
C 3.41 0.02 -1.58 -0.60 -0.78 -0.80
C -2.82 0.71 -2.23 -0.03 -1.49 0.31
C 6.51 -1.50 -0.92 -0.96 -1.72 1.34
C -8.69 4.07 -4.20 -2.10 -1.20 1.50
N -4.50 -2.08 4.52 -2.97 -1.33 2.53
C 0.70 1.55 -1.89 -2.72 -0.49 0.35
C 1.29 -0.69 2.76 -1.95 -0.27 -0.85
H -3.16 -1.74 2.71 1.85 0.87 1.86
H 0.15 5.03 0.64 2.57 2.26 1.51
H 3.19 -1.35 0.89 3.54 0.82 1.78
H -0.58 -0.36 -0.04 1.72 2.66 -0.82
H -2.10 0.47 0.62 0.53 1.67 0.04
H 16.99 -15.95 1.43 1.13 -1.08 -1.97
H 0.60 -0.60 1.07 -0.01 -0.62 -2.98
H -0.74 0.84 0.04 0.95 -2.03 0.27
H 1.14 -1.98 2.81 -0.53 -2.13 2.15
H -0.18 2.06 -1.43 -2.83 -2.20 3.16
H 5.04 -0.53 -0.63 -4.15 -1.16 2.49
H 1.56 -1.43 0.65 -3.72 0.08 0.34
H 0.01 -0.72 0.52 -2.26 0.40 -1.67

# CC(=O)NCC(=O)O/N=C/c1ccc(F)cc1

Energy above the relaxed shape: 2.19 eV

28
forces, positions
C 0.75 2.80 -4.45 2.35 -5.24 -0.06
C -1.50 2.22 -0.24 1.93 -3.75 -0.25
O -0.77 -2.20 2.24 2.38 -2.97 -1.13
N 4.83 -2.98 -3.33 0.85 -3.28 0.60
C -3.52 1.61 -0.25 0.41 -2.00 0.50
C 2.73 -4.41 1.15 -0.77 -1.84 1.54
O 0.05 1.99 -1.76 -1.02 -2.78 2.33
O -1.38 3.57 -0.49 -1.34 -0.71 1.69
N -1.49 2.63 0.45 -0.86 0.26 0.70
C 1.92 -5.56 0.28 -1.48 1.46 0.86
C -1.59 2.38 0.53 -1.15 2.54 0.02
C -1.34 0.61 1.37 -1.88 3.73 0.24
C 2.88 -4.02 -1.82 -1.61 4.90 -0.46
C -1.55 1.58 2.10 -0.59 4.79 -1.46
F 0.18 0.16 -0.38 -0.33 5.88 -2.16
C -0.74 2.25 -1.54 0.18 3.67 -1.60
C 2.47 -7.04 0.85 -0.18 2.60 -0.93
H -0.87 -1.31 2.72 1.96 -5.65 0.78
H 0.37 0.22 0.88 1.93 -5.74 -0.97
H -0.44 -0.34 0.46 3.44 -5.24 -0.18
H -1.16 -1.34 1.87 0.50 -3.90 1.24
H 0.11 0.00 0.16 0.00 -1.78 -0.49
H 0.92 1.21 0.45 1.17 -1.29 0.66
H -0.47 0.40 0.24 -2.18 1.52 1.67
H 1.44 -0.03 -1.33 -2.71 3.74 1.04
H -1.73 2.83 0.54 -2.05 5.79 -0.33
H 1.51 0.06 -1.19 0.86 3.61 -2.38
H -1.63 2.69 0.48 0.45 1.57 -1.12